Deprotonation enthalpies, computed (isolated molecules, 298.15 K, machine-learned potential, ±1.9 kJ/mol)

**ONCc1cnc[nH]1**

ion formed: atom | deprotonation enthalpy (kJ/mol)
ONCc1cnc[n-]1: N | 1429
O[N-]Cc1cnc[nH]1: N | 1570

**CC=CCS(C)(=O)=O**

CC=C[CH-]S(C)(=O)=O: C | 1489
[CH2-]S(=O)(=O)CC=CC: C | 1534

**O=CCCC1CCC1**

O=C[CH-]CC1CCC1: C | 1518

**NCCSCC(F)(F)F**

[NH-]CCSCC(F)(F)F: N | 1593